**Electron affinities of radicals (calculated, gas phase, 298.15 K, ±0.5 kcal/mol)**

radical: anion, electron affinity (kcal/mol)
CSc1ccccc1[NH]: CSc1ccccc1[NH-], 44.2
CSc1ccccc1[S]: CSc1ccccc1[S-], 59.9